## Bond lengths and angles of Cc1ccc(CC(C#N)C#N)cc1 (computed, gas phase, atoms numbered as in the SMILES, hydrogens last)

{"bond": "C1-C2", "length_angstrom": 1.502}
{"bond": "C2:C3", "length_angstrom": 1.394}
{"bond": "C3:C4", "length_angstrom": 1.390}
{"bond": "C4:C5", "length_angstrom": 1.393}
{"bond": "C5-C6", "length_angstrom": 1.502}
{"bond": "C6-C7", "length_angstrom": 1.549}
{"bond": "C7-C8", "length_angstrom": 1.469}
{"bond": "C8#N9", "length_angstrom": 1.155}
{"bond": "C7-C10", "length_angstrom": 1.469}
{"bond": "C10#N11", "length_angstrom": 1.155}
{"bond": "C5:C12", "length_angstrom": 1.394}
{"bond": "C12:C13", "length_angstrom": 1.389}
{"bond": "C13:C2", "length_angstrom": 1.395}

{"angle": "C1-C2-C3", "value_degrees": 120.9}
{"angle": "C1-C2-C13", "value_degrees": 120.9}
{"angle": "C3-C2-C13", "value_degrees": 118.2}
{"angle": "C2-C3-C4", "value_degrees": 121.1}
{"angle": "C3-C4-C5", "value_degrees": 120.5}
{"angle": "C4-C5-C6", "value_degrees": 121.1}
{"angle": "C4-C5-C12", "value_degrees": 118.6}
{"angle": "C6-C5-C12", "value_degrees": 120.2}
{"angle": "C5-C6-C7", "value_degrees": 111.5}
{"angle": "C6-C7-C8", "value_degrees": 111.1}
{"angle": "C6-C7-C10", "value_degrees": 110.8}
{"angle": "C8-C7-C10", "value_degrees": 110.3}
{"angle": "C7-C8-N9", "value_degrees": 178.0}
{"angle": "C7-C10-N11", "value_degrees": 177.2}